## Bond strengths of CC#CCOC(=S)CC(N)=O, calculated (isolated molecules, 298.15 K, machine-learned potential, ±0.02 eV)

bond: radicals formed; bond dissociation enthalpy (eV)
C-C: [CH3] + [C]#CCOC(=S)CC(N)=O; 5.521
C-C: [C]#CC + [CH2]OC(=S)CC(N)=O; 5.248
C-O: [CH2]C#CC + NC(=O)CC([O])=S; 2.148
C-O: CC#CC[O] + NC(=O)C[C]=S; 4.121
C-C: CC#CCO[C]=S + [CH2]C(N)=O; 3.699
C-C: [CH2]C(=S)OCC#CC + N[C]=O; 3.289
C-N: CC#CCOC(=S)C[C]=O + [NH2]; 4.307
C-H: [CH2]C#CCOC(=S)CC(N)=O + [H]; 3.976
C-H: CC#C[CH]OC(=S)CC(N)=O + [H]; 3.812
C-H: CC#CCOC(=S)[CH]C(N)=O + [H]; 3.782
N-H: CC#CCOC(=S)CC([NH])=O + [H]; 4.922